# Isomers of C6H13NOS, calculated (gas phase, 298.15 K, machine-learned potential, ±0.19 kcal/mol)

isomer	ΔH relative to the lowest isomer listed (kcal/mol)
CSC[C@@H](CN)[C@H]1CO1	0.0
CSC[C@@H](CN)[C@@H]1CO1	0.4